# Conformers of F[C@H]1CO[C@H](S)C1 (computed, isolated molecules, atoms numbered as in the SMILES, hydrogens last, ±0.1 kcal/mol)

conformer	shape	energy above the lowest (kcal/mol)
1	O4-C5-S6-H12 61°	0.00
2	O4-C5-S6-H12 -67°	1.68
3	O4-C5-S6-H12 -166°	2.48
4	O4-C5-S6-H12 168°	3.20